Calculated positions (Å), a relaxed molecule. Atoms in no particular order

17
C5H9NO2
O 0.692 1.903 -1.233
C -0.674 1.499 -1.119
C -0.894 0.150 -0.533
H -1.922 -0.099 -0.303
H 1.090 0.023 0.422
C 0.143 -0.489 0.278
H 0.593 -0.652 -1.690
H 0.613 -3.011 0.585
H 1.633 -2.062 1.696
H -1.273 1.737 -1.991
C 0.613 -2.396 1.485
N -0.127 -1.001 -1.065
O -0.258 -1.289 1.326
H 0.244 -2.973 2.327
C -0.156 2.605 -0.316
H -0.381 3.625 -0.598
H 0.062 2.427 0.729

Bonds of each atom but hydrogen, with their lengths:
O1: C2 1.429, C15 1.433
C2: O1 1.429, C3 1.487, H10 1.084, C15 1.462
C3: C2 1.487, H4 1.082, C6 1.463, N12 1.482
C6: C3 1.463, H5 1.086, N12 1.462, O13 1.378
C11: H8 1.090, H9 1.094, O13 1.418, H14 1.085
N12: C3 1.482, C6 1.462, H7 1.015
O13: C6 1.378, C11 1.418
C15: O1 1.433, C2 1.462, H16 1.082, H17 1.082

SMILES: CO[C@H]1N[C@@H]1[C@H]1CO1

Atoms in the order of the SMILES: C11, O13, C6, N12, C3, C2, C15, O1